# Conformers (calculated, isolated molecules, atoms numbered as in the SMILES, hydrogens last, from a machine-learned potential, ±0.4 kJ/mol)

## C1COCC[C@]23CCNC[C@H]2NC[C@@H]3C1

| conformer | shape | ΔE (kJ/mol) |
| --- | --- | --- |
| 1 | differs in other angles | 0.0 |
| 2 | differs in other angles | 7.9 |
| 3 | C5 on C6 equatorial; C14 on C6 axial; N12 on C11 equatorial | 10.3 |
| 4 | differs in other angles | 11.7 |
| 5 | differs in other angles | 24.4 |

## C1COCC[C@H]2CCC[C@H]2C1

| conformer | shape | ΔE (kJ/mol) |
| --- | --- | --- |
| 1 | differs in other angles | 0.0 |
| 2 | differs in other angles | 3.6 |
| 3 | differs in other angles | 12.1 |
| 4 | differs in other angles | 13.3 |
| 5 | differs in other angles | 20.6 |

## C1COCC[C@H]2CCC[C@@H]2C1

| conformer | shape | ΔE (kJ/mol) |
| --- | --- | --- |
| 1 | differs in other angles | 0.0 |
| 2 | differs in other angles | 6.0 |
| 3 | differs in other angles | 6.2 |
| 4 | differs in other angles | 6.7 |
| 5 | differs in other angles | 11.8 |

## C1COCC[C@H]2CCNC[C@H]2C1

| conformer | shape | ΔE (kJ/mol) |
| --- | --- | --- |
| 1 | C5 on C6 equatorial; C12 on C11 axial | 0.0 |
| 2 | differs in other angles | 12.0 |
| 3 | differs in other angles | 22.0 |
| 4 | differs in other angles | 31.9 |

## C1COCC[C@H]2CNCC[C@H]2C1

| conformer | shape | ΔE (kJ/mol) |
| --- | --- | --- |
| 1 | C5 on C6 equatorial; C12 on C11 axial | 0.0 |
| 2 | C5 on C6 axial; C12 on C11 equatorial | 6.8 |
| 3 | C5 on C6 equatorial; C12 on C11 axial | 17.7 |
| 4 | C5 on C6 equatorial; C12 on C11 axial | 20.0 |

## C1COCC[C@H]2CNCC[C@@H]2C1

| conformer | shape | ΔE (kJ/mol) |
| --- | --- | --- |
| 1 | C5 on C6 equatorial; C12 on C11 equatorial | 0.0 |
| 2 | C5 on C6 equatorial; C12 on C11 equatorial | 4.0 |
| 3 | C5 on C6 equatorial; C12 on C11 equatorial | 8.7 |
| 4 | differs in other angles | 22.8 |
| 5 | differs in other angles | 26.1 |